## Bond lengths and angles, computed (gas phase, atoms numbered as in the SMILES, hydrogens last)

### CC(=O)COc1cccc(C2CC2)c1

bond     length (Å)
C1-C2    1.501
C2=O3    1.210
C2-C4    1.524
C4-O5    1.411
O5-C6    1.367
C6:C7    1.390
C7:C8    1.396
C8:C9    1.383
C9:C10   1.401
C10-C11  1.482
C11-C12  1.508
C12-C13  1.496
C10:C14  1.388
C14:C6   1.395
C13-C11  1.509
C1-H15   1.085
C1-H16   1.090
C1-H17   1.090
C4-H18   1.090
C4-H19   1.090
C7-H20   1.079
C8-H21   1.081
C9-H22   1.081
C11-H23  1.081
C12-H24  1.079
C12-H25  1.080
C13-H26  1.080
C13-H27  1.079
C14-H28  1.082

angle        value (degrees)
C1-C2-O3     123.4
C1-C2-C4     117.4
O3-C2-C4     119.2
C2-C4-O5     114.1
C4-O5-C6     116.8
O5-C6-C7     124.4
O5-C6-C14    115.2
C7-C6-C14    120.5
C6-C7-C8     118.4
C7-C8-C9     121.3
C8-C9-C10    120.1
C9-C10-C11   122.0
C9-C10-C14   118.7
C11-C10-C14  119.3

### CC(=O)COc1cccc(CN)c1

bond     length (Å)
C1-C2    1.502
C2=O3    1.210
C2-C4    1.524
C4-O5    1.411
O5-C6    1.367
C6:C7    1.396
C7:C8    1.383
C8:C9    1.395
C9:C10   1.388
C10-C11  1.509
C11-N12  1.464
C10:C13  1.400
C13:C6   1.390
C1-H14   1.085
C1-H15   1.090
C1-H16   1.091
C4-H17   1.090
C4-H18   1.090
C7-H19   1.080
C8-H20   1.081
C9-H21   1.082
C11-H22  1.090
C11-H23  1.090
N12-H24  1.012
N12-H25  1.012
C13-H26  1.082

angle        value (degrees)
C1-C2-O3     123.3
C1-C2-C4     117.2
O3-C2-C4     119.4
C2-C4-O5     113.8
C4-O5-C6     116.8
O5-C6-C7     115.4
O5-C6-C13    124.3
C7-C6-C13    120.3
C6-C7-C8     119.5
C7-C8-C9     120.5
C8-C9-C10    120.1
C9-C10-C11   120.9
C9-C10-C13   119.6
C11-C10-C13  119.4

### CC(=O)COc1cccc(F)c1

bond     length (Å)
C1-C2    1.501
C2=O3    1.210
C2-C4    1.524
C4-O5    1.413
O5-C6    1.363
C6:C7    1.392
C7:C8    1.395
C8:C9    1.386
C9:C10   1.386
C10-F11  1.341
C10:C12  1.377
C12:C6   1.395
C1-H13   1.090
C1-H14   1.085
C1-H15   1.090
C4-H16   1.090
C4-H17   1.090
C7-H18   1.079
C8-H19   1.080
C9-H20   1.079
C12-H21  1.079

angle        value (degrees)
C1-C2-O3     123.4
C1-C2-C4     117.6
O3-C2-C4     119.0
C2-C4-O5     114.2
C4-O5-C6     117.0
O5-C6-C7     124.5
O5-C6-C12    115.0
C7-C6-C12    120.6
C6-C7-C8     119.0
C7-C8-C9     121.5
C8-C9-C10    117.6
C9-C10-F11   118.7
C9-C10-C12   123.0
F11-C10-C12  118.3

### CC(=O)COc1cccc([N+](=O)[O-])c1

bond     length (Å)
C1-C2    1.501
C2=O3    1.210
C2-C4    1.525
C4-O5    1.415
O5-C6    1.361
C6:C7    1.394
C7:C8    1.395
C8:C9    1.385
C9:C10   1.388
C10-N11  1.472
N11=O12  1.221
N11-O13  1.222
C10:C14  1.380
C14:C6   1.394
C1-H15   1.085
C1-H16   1.090
C1-H17   1.090
C4-H18   1.090
C4-H19   1.090
C7-H20   1.080
C8-H21   1.080
C9-H22   1.077
C14-H23  1.078

angle        value (degrees)
C1-C2-O3     123.4
C1-C2-C4     117.4
O3-C2-C4     119.1
C2-C4-O5     113.9
C4-O5-C6     117.0
O5-C6-C7     124.6
O5-C6-C14    115.2
C7-C6-C14    120.2
C6-C7-C8     119.5
C7-C8-C9     121.3
C8-C9-C10    117.5
C9-C10-N11   118.8
C9-C10-C14   123.1
N11-C10-C14  118.1